A relaxed molecule, computed positions (Å). Atoms in no particular order

atom	x (Å)	y (Å)	z (Å)
C1	-1.694	1.246	-1.130
C2	0.871	-1.763	1.919
N3	0.999	1.502	-2.698
C4	0.266	-4.201	1.701
C5	-2.862	1.549	-0.445
C6	0.784	1.450	-1.436
F7	-3.926	2.744	1.272
H8	1.134	-4.820	1.931
H9	-3.808	1.105	-0.714
C10	1.910	0.895	-0.606
H11	2.780	0.780	-1.251
C12	1.329	-1.544	-0.801
H13	-1.720	0.554	-1.958
H14	0.232	2.016	-4.307
C15	-0.479	1.820	-0.754
H16	0.779	-3.610	-0.903
H17	0.484	3.159	0.623
C18	0.687	-2.883	1.114
H19	1.406	0.312	2.021
H20	0.687	-1.837	2.984
H21	-0.360	-4.756	1.004
H22	1.492	-1.457	-1.868
C23	1.516	-0.425	0.012
C24	-2.798	2.443	0.609
O25	-0.105	2.002	-3.408
H26	2.166	1.604	0.185
H27	-0.293	-4.057	2.625
C28	-1.615	3.037	1.006
C29	-0.451	2.707	0.321
H30	-1.612	3.732	1.831
C31	1.279	-0.549	1.376
C32	0.923	-2.754	-0.256

SMILES: Cc1ccc(C/C(=N/O)c2ccc(F)cc2)cc1